# Reaction enthalpies from bond strengths, calculated (gas phase, 298.15 K, bond dissociation enthalpies in kJ/mol, ±2 kJ/mol)

CS(=O)(=O)OCC#N + N (ammonia) -> N#CN + COS(C)(=O)=O (methyl methanesulfonate); broken C-C in CS(=O)(=O)OCC#N 474.1, N-H in N (ammonia) 448.6; formed C-N in N#CN 489.3, C-H in COS(C)(=O)=O (methyl methanesulfonate) 418.9; ΔH 922.7 - 908.2 = 14.5 kJ/mol

CS(=O)(=O)OCC(F)F + BrBr (bromine) -> CS(=O)(=O)OCBr + FC(F)Br; broken C-C in CS(=O)(=O)OCC(F)F 388.6, Br-Br in BrBr (bromine) 192.5; formed C-Br in CS(=O)(=O)OCBr 275.7, C-Br in FC(F)Br 292.7; ΔH 581.1 - 568.4 = 12.7 kJ/mol